Calculated positions (Å), molecules relaxed and distorted. Atoms in the order of the SMILES, hydrogens last

C#CCC(O)(O)c1ccc(Cl)cc1:

5.474 eV higher:
| atom | x (Å) | y (Å) | z (Å) |
| --- | --- | --- | --- |
| C1 | 0.096 | -3.898 | -1.671 |
| C2 | 0.399 | -2.928 | -1.370 |
| C3 | 0.543 | -1.577 | -1.119 |
| C4 | -0.205 | -0.929 | 0.234 |
| O5 | -1.579 | -1.381 | 0.115 |
| O6 | 0.648 | -1.702 | 1.159 |
| C7 | -0.065 | 0.433 | 0.339 |
| C8 | -1.235 | 1.362 | -0.002 |
| C9 | -1.036 | 2.721 | 0.121 |
| C10 | 0.106 | 3.257 | 0.504 |
| Cl11 | 0.108 | 4.959 | 0.798 |
| C12 | 1.201 | 2.429 | 1.037 |
| C13 | 0.939 | 0.998 | 0.862 |
| H14 | -0.068 | -5.123 | -1.916 |
| H15 | 1.587 | -1.249 | -0.819 |
| H16 | 0.240 | -0.836 | -2.021 |
| H17 | -1.510 | -2.332 | -0.177 |
| H18 | -0.011 | -1.675 | 1.931 |
| H19 | -2.039 | 0.856 | -0.334 |
| H20 | -1.870 | 3.249 | -0.224 |
| H21 | 2.068 | 2.846 | 1.215 |
| H22 | 1.795 | 0.366 | 1.053 |

Relaxed:
| atom | x (Å) | y (Å) | z (Å) |
| --- | --- | --- | --- |
| C1 | 0.069 | -4.005 | -1.683 |
| C2 | 0.331 | -2.853 | -1.446 |
| C3 | 0.562 | -1.447 | -1.128 |
| C4 | -0.167 | -1.040 | 0.163 |
| O5 | -1.515 | -1.410 | 0.118 |
| O6 | 0.504 | -1.715 | 1.200 |
| C7 | -0.108 | 0.462 | 0.349 |
| C8 | -1.185 | 1.277 | 0.007 |
| C9 | -1.098 | 2.656 | 0.153 |
| C10 | 0.076 | 3.216 | 0.634 |
| Cl11 | 0.189 | 4.934 | 0.816 |
| C12 | 1.163 | 2.422 | 0.976 |
| C13 | 1.063 | 1.044 | 0.830 |
| H14 | -0.132 | -5.025 | -1.901 |
| H15 | 1.626 | -1.252 | -1.002 |
| H16 | 0.195 | -0.821 | -1.941 |
| H17 | -1.541 | -2.337 | -0.146 |
| H18 | 0.030 | -1.518 | 2.014 |
| H19 | -2.094 | 0.828 | -0.361 |
| H20 | -1.932 | 3.293 | -0.103 |
| H21 | 2.067 | 2.877 | 1.350 |
| H22 | 1.897 | 0.413 | 1.104 |

N[C@@H](C[N+](=O)[O-])c1cccs1:

Relaxed:
| atom | x (Å) | y (Å) | z (Å) |
| --- | --- | --- | --- |
| N1 | 0.178 | 1.105 | 1.717 |
| C2 | -0.452 | 0.461 | 0.575 |
| C3 | -0.556 | 1.457 | -0.581 |
| N4 | -1.667 | 2.429 | -0.343 |
| O5 | -2.617 | 2.402 | -1.108 |
| O6 | -1.564 | 3.177 | 0.622 |
| C7 | 0.379 | -0.704 | 0.129 |
| C8 | -0.048 | -1.868 | -0.447 |
| C9 | 1.025 | -2.722 | -0.820 |
| C10 | 2.242 | -2.182 | -0.516 |
| S11 | 2.095 | -0.645 | 0.225 |
| H12 | -0.330 | 1.941 | 1.975 |
| H13 | 0.188 | 0.478 | 2.511 |
| H14 | -1.464 | 0.082 | 0.773 |
| H15 | 0.360 | 2.038 | -0.657 |
| H16 | -0.794 | 0.958 | -1.512 |
| H17 | -1.093 | -2.102 | -0.596 |
| H18 | 0.900 | -3.691 | -1.278 |
| H19 | 3.216 | -2.615 | -0.670 |

0.307 eV higher:
| atom | x (Å) | y (Å) | z (Å) |
| --- | --- | --- | --- |
| N1 | 0.174 | 1.106 | 1.732 |
| C2 | -0.433 | 0.465 | 0.566 |
| C3 | -0.556 | 1.470 | -0.525 |
| N4 | -1.666 | 2.411 | -0.352 |
| O5 | -2.644 | 2.423 | -1.126 |
| O6 | -1.589 | 3.188 | 0.628 |
| C7 | 0.398 | -0.694 | 0.154 |
| C8 | -0.082 | -1.835 | -0.477 |
| C9 | 1.048 | -2.714 | -0.796 |
| C10 | 2.263 | -2.178 | -0.498 |
| S11 | 2.098 | -0.630 | 0.231 |
| H12 | -0.321 | 1.949 | 1.977 |
| H13 | 0.203 | 0.470 | 2.492 |
| H14 | -1.438 | 0.079 | 0.776 |
| H15 | 0.312 | 2.057 | -0.648 |
| H16 | -0.768 | 0.984 | -1.507 |
| H17 | -1.122 | -2.136 | -0.591 |
| H18 | 0.888 | -3.705 | -1.254 |
| H19 | 3.238 | -2.602 | -0.668 |